Distorted molecules: calculated positions (Å), relaxed positions (Å), forces (meV/Å, ±9) and work on the way back, half of force times distance (meV); atoms in the order of the SMILES, hydrogens last

C[Si](C)(C)/C=C/C=C/C(=O)O

atom x y z x0 y0 z0 Fx Fy Fz work
C1 -0.674 3.039 0.793 -0.705 3.100 0.802 -2123 1530 -1100 75
Si2 0.519 1.952 -0.024 0.522 1.930 0.018 736 -2274 1647 61
C3 1.222 2.709 -1.530 1.267 2.728 -1.496 2690 1922 2214 116
C4 1.900 1.521 1.312 1.856 1.485 1.244 -4012 -2057 -875 155
C5 -0.352 0.301 -0.463 -0.374 0.378 -0.505 -2181 9554 -4392 484
C6 -0.203 -0.815 0.023 -0.156 -0.842 0.022 3520 -6746 4220 172
C7 -0.858 -1.970 -0.448 -0.869 -2.034 -0.393 1863 -2222 3439 155
C8 -0.667 -3.171 0.124 -0.680 -3.242 0.159 1331 -2155 1953 102
C9 -1.454 -4.357 -0.315 -1.446 -4.406 -0.315 -679 -1796 -1088 41
O10 -2.270 -4.444 -1.206 -2.250 -4.410 -1.215 -29 1424 -100 24
O11 -1.179 -5.540 0.309 -1.147 -5.515 0.395 6814 7765 4427 396
H12 -1.556 3.286 0.090 -1.518 3.336 0.113 1263 -344 908 26
H13 -0.218 4.005 1.025 -0.226 4.039 1.084 -9 -53 78 1
H14 -1.135 2.653 1.688 -1.145 2.663 1.699 65 -266 337 0
H15 1.948 2.032 -1.944 2.000 2.074 -1.969 310 -114 -443 11
H16 0.522 3.014 -2.221 0.499 2.957 -2.236 -1562 449 -1662 18
H17 1.791 3.703 -1.203 1.767 3.663 -1.237 -1003 -2037 -659 64
H18 2.523 0.804 0.902 2.580 0.791 0.815 1552 -1384 -1147 103
H19 1.491 0.969 2.197 1.439 1.027 2.142 136 1177 -430 42
H20 2.436 2.361 1.468 2.398 2.380 1.553 1703 2675 1217 45
H21 -1.179 0.459 -1.260 -1.134 0.439 -1.282 1247 -470 1065 21
H22 0.615 -1.007 0.806 0.587 -0.974 0.803 -1266 269 -991 24
H23 -1.562 -1.904 -1.145 -1.598 -1.940 -1.191 -2779 375 -2987 112
H24 0.103 -3.470 1.001 0.025 -3.401 0.962 -1826 1263 -2186 157
H25 -1.679 -6.160 0.037 -1.692 -6.222 0.027 -5759 -6486 -3445 256

Sum of the work: 2662 meV. Energy above the relaxed shape: 2558 meV

C=C[C@H](Cl)N/C=C/CN

atom x y z x0 y0 z0 Fx Fy Fz work
C1 0.335 0.943 3.495 0.335 0.943 3.495 -9 -14 -10 0
C2 -0.654 0.113 3.174 -0.654 0.113 3.174 55 47 -45 0
C3 -0.984 -0.293 1.774 -0.984 -0.293 1.774 -183 -137 -131 0
Cl4 -1.342 -2.123 1.827 -1.342 -2.123 1.827 31 62 -11 0
N5 0.010 0.033 0.841 0.010 0.033 0.841 1446 -111 1161 0
C6 -0.173 -0.126 -0.495 -0.277 -0.106 -0.520 -6723 1356 -126 365
C7 0.616 -0.405 -1.464 0.616 -0.405 -1.464 2877 -802 -1624 0
C8 0.274 -0.453 -2.916 0.274 -0.453 -2.916 -147 46 43 0
N9 1.077 0.526 -3.653 1.077 0.526 -3.653 0 -7 18 0
H10 0.518 1.202 4.527 0.518 1.202 4.527 1 6 10 0
H11 0.969 1.390 2.743 0.969 1.390 2.743 4 -1 5 0
H12 -1.291 -0.312 3.938 -1.291 -0.312 3.938 -10 -6 -20 0
H13 -1.939 0.113 1.452 -1.939 0.113 1.452 7 7 -36 0
H14 0.927 -0.299 1.103 0.927 -0.299 1.103 94 76 443 0
H15 -1.312 0.088 -0.775 -1.312 0.088 -0.775 2320 -447 510 0
H16 1.651 -0.594 -1.197 1.651 -0.594 -1.197 239 -85 -270 0
H17 0.517 -1.437 -3.320 0.517 -1.437 -3.320 5 16 36 0
H18 -0.808 -0.315 -3.031 -0.808 -0.315 -3.031 6 2 26 0
H19 0.832 1.462 -3.357 0.832 1.462 -3.357 -4 3 1 0
H20 0.886 0.468 -4.644 0.886 0.468 -4.644 -8 -10 18 0

Sum of the work: 365 meV. Energy above the relaxed shape: 384 meV

COc1ccc(-c2ccc(CCl)o2)cc1

atom x y z x0 y0 z0 Fx Fy Fz work
C1 -1.494 0.143 -4.675 -1.514 0.221 -4.665 -1518 5268 -314 219
O2 -2.284 0.115 -3.518 -2.291 0.106 -3.488 160 -902 58 4
C3 -1.608 0.033 -2.364 -1.620 0.065 -2.309 -1092 836 2506 89
C4 -2.442 -0.001 -1.175 -2.413 -0.043 -1.163 768 -493 -3343 1
C5 -1.818 -0.124 -0.003 -1.827 -0.094 0.084 -2200 5 5069 230
C6 -0.460 -0.086 0.195 -0.433 -0.039 0.227 2267 237 774 49
C7 0.201 -0.078 1.531 0.171 -0.089 1.549 -1138 -749 1363 33
C8 -0.317 -0.127 2.835 -0.345 -0.093 2.812 -286 684 -1107 28
C9 0.824 -0.148 3.746 0.768 -0.157 3.703 -796 -39 -5103 132
C10 1.945 -0.169 2.984 1.879 -0.189 2.924 -2325 -105 -2787 161
C11 3.346 -0.259 3.291 3.315 -0.237 3.235 462 854 -6823 193
Cl12 4.138 1.328 2.975 4.112 1.365 3.015 264 241 268 6
O13 1.549 -0.146 1.564 1.531 -0.149 1.608 899 58 2293 42
C14 0.337 0.034 -0.932 0.347 0.069 -0.920 2458 157 1133 22
C15 -0.230 0.146 -2.166 -0.235 0.119 -2.186 -1279 -675 -1048 23
H16 -0.805 -0.594 -4.804 -0.843 -0.632 -4.779 1636 -2387 -124 13
H17 -2.217 0.254 -5.483 -2.221 0.239 -5.488 297 -516 -108 4
H18 -0.960 1.168 -4.650 -0.931 1.143 -4.664 -322 -1554 -250 17
H19 -3.509 -0.043 -1.279 -3.486 -0.086 -1.280 -182 58 -29 -3
H20 -2.487 -0.193 0.980 -2.453 -0.184 0.960 1401 110 -2215 46
H21 -1.417 -0.016 3.040 -1.386 -0.048 3.075 1546 -276 64 29
H22 0.768 -0.131 4.733 0.748 -0.170 4.779 -84 -7 4095 95
H23 3.359 -0.467 4.237 3.464 -0.519 4.271 1130 -1436 5386 188
H24 3.868 -0.937 2.543 3.844 -0.925 2.582 -598 462 1546 40
H25 1.495 0.069 -0.857 1.422 0.117 -0.830 -2267 -18 11 82
H26 0.421 0.199 -2.978 0.400 0.204 -3.053 796 185 -1316 41

Sum of the work: 1787 meV. Energy above the relaxed shape: 1803 meV